Conformers of CC(=O)CCO/C=C/CN, computed (isolated molecules, atoms numbered as in the SMILES, hydrogens last, machine-learned potential, ±0.1 kcal/mol):

conformer  shape                                                                                       relative energy (kcal/mol)
1          C1-C2-C4-C5 -180°; C2-C4-C5-O6 180°; C4-C5-O6-C7 180°; C5-O6-C7-C8 -1°; C7-C8-C9-N10 -121°  0.00
2          C1-C2-C4-C5 180°; C2-C4-C5-O6 179°; C4-C5-O6-C7 180°; C5-O6-C7-C8 -1°; C7-C8-C9-N10 -115°   0.01
3          C1-C2-C4-C5 41°; C2-C4-C5-O6 58°; C4-C5-O6-C7 -178°; C5-O6-C7-C8 0°; C7-C8-C9-N10 121°      0.62
4          C1-C2-C4-C5 -41°; C2-C4-C5-O6 -58°; C4-C5-O6-C7 180°; C5-O6-C7-C8 0°; C7-C8-C9-N10 120°     0.62
5          C1-C2-C4-C5 -178°; C2-C4-C5-O6 178°; C4-C5-O6-C7 79°; C5-O6-C7-C8 2°; C7-C8-C9-N10 118°     0.96